## Computed conformers of CC(C)(C)N(N)c1n[nH]c(NO)n1 (isolated molecules, atoms numbered as in the SMILES, hydrogens last, from a machine-learned potential, ±0.1 kcal/mol)

conformer,shape,ΔE (kcal/mol)
1,C1-C2-N5-N6 39°; C2-N5-N6-H23 110°; C2-N5-C7-N8 -152°; N9-C10-N11-O12 28°; C10-N11-O12-H27 -128°,0.00
2,C1-C2-N5-N6 -45°; C2-N5-N6-H23 138°; C2-N5-C7-N8 -13°; N9-C10-N11-O12 -25°; C10-N11-O12-H27 127°,0.55
3,C1-C2-N5-N6 -160°; C2-N5-N6-H23 -107°; C2-N5-C7-N8 -15°; N9-C10-N11-O12 28°; C10-N11-O12-H27 -128°,0.58